Vibrations (computed, isolated molecules, harmonic)

N#Cc1ccc(COC(=N)C[C@@H]2CO2)cc1, C12H12N2O2

Harmonic vibrations (cm^-1): 15, 25, 42, 65, 95, 103, 141, 162, 205, 255, 268, 348, 367, 406, 410, 417, 455, 514, 548, 561, 606, 655, 686, 704, 760, 794, 833, 856, 866, 872, 884, 891, 950, 965, 978, 993, 1016, 1023, 1043, 1103, 1118, 1131, 1133, 1166, 1178, 1199, 1219, 1243, 1252, 1284, 1288, 1307, 1324, 1356, 1386, 1433, 1445, 1458, 1470, 1496, 1536, 1548, 1615, 1662, 1711, 2280, 3055, 3083, 3104, 3117, 3138, 3144, 3184, 3202, 3210, 3214, 3217, 3523
Zero-point energy: 582.1 kJ/mol
Entropy at 298.15 K (vibrations below 60 cm^-1 counted as 60): 511.6 J/(mol K)
Rotational constants (GHz): 1.150, 0.215, 0.201

CO/C(CC(C)C)=N/COc1ccccc1, C13H19NO2

Harmonic vibrations (cm^-1): 29, 39, 54, 66, 87, 112, 144, 183, 193, 218, 238, 245, 264, 292, 312, 339, 369, 392, 417, 421, 483, 515, 546, 586, 622, 660, 704, 723, 766, 797, 822, 838, 847, 903, 906, 936, 975, 978, 982, 996, 1015, 1039, 1046, 1058, 1101, 1120, 1132, 1148, 1160, 1170, 1185, 1196, 1205, 1231, 1250, 1263, 1301, 1317, 1342, 1348, 1361, 1378, 1388, 1409, 1419, 1425, 1474, 1481, 1491, 1491, 1492, 1499, 1508, 1511, 1514, 1530, 1538, 1637, 1651, 1714, 3026, 3031, 3046, 3050, 3054, 3058, 3096, 3100, 3106, 3110, 3112, 3121, 3137, 3170, 3182, 3189, 3202, 3210, 3216
Zero-point energy: 794.0 kJ/mol
Entropy at 298.15 K (vibrations below 60 cm^-1 counted as 60): 537.5 J/(mol K)
Rotational constants (GHz): 0.747, 0.354, 0.295

N#Cc1ccc(C[C@@H](CO)CCO)cc1, C12H15NO2

Harmonic vibrations (cm^-1): 34, 47, 55, 63, 120, 148, 169, 193, 227, 244, 280, 315, 347, 362, 375, 409, 444, 480, 512, 549, 567, 635, 657, 703, 719, 745, 781, 833, 854, 860, 870, 903, 948, 975, 983, 998, 1015, 1042, 1046, 1088, 1116, 1123, 1143, 1183, 1199, 1208, 1220, 1237, 1240, 1293, 1310, 1321, 1347, 1371, 1379, 1394, 1396, 1412, 1427, 1446, 1463, 1475, 1492, 1512, 1518, 1547, 1611, 1659, 2279, 3001, 3006, 3018, 3039, 3044, 3058, 3094, 3103, 3120, 3174, 3191, 3207, 3208, 3704, 3840
Zero-point energy: 662.3 kJ/mol
Entropy at 298.15 K (vibrations below 60 cm^-1 counted as 60): 504.3 J/(mol K)
Rotational constants (GHz): 1.822, 0.251, 0.234

O=C(O)N1CCO[C@@H](CO)C1, C6H11NO4

Harmonic vibrations (cm^-1): 39, 97, 110, 154, 168, 245, 278, 342, 348, 378, 422, 484, 508, 540, 545, 608, 650, 780, 795, 833, 903, 942, 990, 1060, 1089, 1100, 1111, 1130, 1146, 1169, 1211, 1236, 1252, 1284, 1299, 1328, 1345, 1372, 1391, 1398, 1419, 1427, 1454, 1491, 1497, 1504, 1507, 1511, 1792, 3000, 3008, 3012, 3021, 3025, 3104, 3122, 3143, 3153, 3814, 3815
Zero-point energy: 483.9 kJ/mol
Entropy at 298.15 K (vibrations below 60 cm^-1 counted as 60): 420.5 J/(mol K)
Rotational constants (GHz): 2.324, 0.650, 0.530

N#CCC(=O)COc1ccccc1, C10H9NO2

Harmonic vibrations (cm^-1): 30, 44, 60, 80, 128, 198, 268, 280, 354, 377, 418, 422, 478, 516, 537, 590, 602, 631, 706, 761, 768, 802, 839, 907, 928, 965, 983, 1002, 1014, 1034, 1046, 1101, 1110, 1172, 1178, 1199, 1237, 1278, 1285, 1312, 1334, 1362, 1381, 1457, 1484, 1494, 1533, 1638, 1652, 1792, 2302, 3061, 3066, 3118, 3141, 3189, 3195, 3208, 3212, 3217
Zero-point energy: 445.5 kJ/mol
Entropy at 298.15 K (vibrations below 60 cm^-1 counted as 60): 451.1 J/(mol K)
Rotational constants (GHz): 1.422, 0.535, 0.454

CO/N=C\c1cnnc(SC)c1, C7H9N3OS

Harmonic vibrations (cm^-1): 32, 65, 98, 100, 154, 170, 187, 192, 209, 250, 352, 383, 384, 446, 482, 539, 634, 717, 741, 752, 779, 887, 894, 931, 939, 980, 984, 993, 1006, 1089, 1103, 1143, 1185, 1228, 1235, 1268, 1357, 1365, 1392, 1422, 1464, 1472, 1480, 1491, 1515, 1558, 1627, 1661, 3051, 3063, 3135, 3162, 3162, 3169, 3174, 3179, 3256
Zero-point energy: 416.8 kJ/mol
Entropy at 298.15 K (vibrations below 60 cm^-1 counted as 60): 461.4 J/(mol K)
Rotational constants (GHz): 1.415, 0.470, 0.354